## Conformers, computed (gas phase, atoms numbered as in the SMILES, hydrogens last, ±0.1 kcal/mol)

### CC(C)[C@@H]1CC[C@@H](N[C@H]2CCN2)c2nccnc21

{"conformer": "1", "shape": "C1-C2-C4-C5 67°; C6-C7-N8-C9 -97°; C7-N8-C9-C10 -51°; hydrogen bond N8-H···N14 2.14 Å", "energy_above_the_lowest_kcal_per_mol": 0.00}
{"conformer": "2", "shape": "C1-C2-C4-C5 64°; C6-C7-N8-C9 -166°; C7-N8-C9-C10 154°", "energy_above_the_lowest_kcal_per_mol": 0.07}
{"conformer": "3", "shape": "C1-C2-C4-C5 66°; C6-C7-N8-C9 -78°; C7-N8-C9-C10 -171°; hydrogen bond N8-H···N14 2.18 Å", "energy_above_the_lowest_kcal_per_mol": 0.99}
{"conformer": "4", "shape": "C1-C2-C4-C5 -62°; C6-C7-N8-C9 61°; C7-N8-C9-C10 160°", "energy_above_the_lowest_kcal_per_mol": 1.95}
{"conformer": "5", "shape": "C1-C2-C4-C5 -69°; C6-C7-N8-C9 -80°; C7-N8-C9-C10 -170°", "energy_above_the_lowest_kcal_per_mol": 2.83}

### CC(C)[C@@H]1CC[C@H](N[C@@H]2CCN2)c2nccnc21

{"conformer": "1", "shape": "C1-C2-C4-C5 65°; C6-C7-N8-C9 81°; C7-N8-C9-C10 170°", "energy_above_the_lowest_kcal_per_mol": 0.00}
{"conformer": "2", "shape": "C1-C2-C4-C5 101°; C6-C7-N8-C9 165°; C7-N8-C9-C10 -159°", "energy_above_the_lowest_kcal_per_mol": 0.81}
{"conformer": "3", "shape": "C1-C2-C4-C5 -172°; C6-C7-N8-C9 -65°; C7-N8-C9-C10 -161°", "energy_above_the_lowest_kcal_per_mol": 1.07}
{"conformer": "4", "shape": "C1-C2-C4-C5 -67°; C6-C7-N8-C9 -61°; C7-N8-C9-C10 -160°", "energy_above_the_lowest_kcal_per_mol": 1.38}
{"conformer": "5", "shape": "C1-C2-C4-C5 64°; C6-C7-N8-C9 74°; C7-N8-C9-C10 -91°", "energy_above_the_lowest_kcal_per_mol": 1.94}

### NCc1cn(CC[C@@H]2NCCC[C@@H]2Br)cn1

{"conformer": "1", "shape": "H17-N1-C2-C3 59°; N1-C2-C3-C4 -118°; C4-N5-C6-C7 -71°; N5-C6-C7-C8 -55°; C6-C7-C8-N9 -59°; C7 on C8 equatorial; Br14 on C13 axial", "energy_above_the_lowest_kcal_per_mol": 0.00}
{"conformer": "2", "shape": "H17-N1-C2-C3 55°; N1-C2-C3-C4 123°; C4-N5-C6-C7 -70°; N5-C6-C7-C8 -55°; C6-C7-C8-N9 -59°; C7 on C8 equatorial; Br14 on C13 axial", "energy_above_the_lowest_kcal_per_mol": 0.10}
{"conformer": "3", "shape": "H17-N1-C2-C3 58°; N1-C2-C3-C4 -119°; C4-N5-C6-C7 -111°; N5-C6-C7-C8 54°; C6-C7-C8-N9 -176°; C7 on C8 equatorial; Br14 on C13 axial", "energy_above_the_lowest_kcal_per_mol": 2.13}
{"conformer": "4", "shape": "H17-N1-C2-C3 56°; N1-C2-C3-C4 119°; C4-N5-C6-C7 70°; N5-C6-C7-C8 179°; C6-C7-C8-N9 -65°; C7 on C8 equatorial; Br14 on C13 axial", "energy_above_the_lowest_kcal_per_mol": 2.50}
{"conformer": "5", "shape": "H17-N1-C2-C3 -68°; N1-C2-C3-C4 -17°; C4-N5-C6-C7 -78°; N5-C6-C7-C8 178°; C6-C7-C8-N9 -65°; C7 on C8 equatorial; Br14 on C13 axial", "energy_above_the_lowest_kcal_per_mol": 3.26}

### NCc1cn(CC[C@@H]2NCCC[C@H]2Br)cn1

{"conformer": "1", "shape": "H17-N1-C2-C3 57°; N1-C2-C3-C4 -121°; C4-N5-C6-C7 88°; N5-C6-C7-C8 -59°; C6-C7-C8-N9 -56°; C7 on C8 equatorial; Br14 on C13 equatorial", "energy_above_the_lowest_kcal_per_mol": 0.00}
{"conformer": "2", "shape": "H17-N1-C2-C3 -56°; N1-C2-C3-C4 -120°; C4-N5-C6-C7 -60°; N5-C6-C7-C8 -59°; C6-C7-C8-N9 81°; C7 on C8 equatorial; Br14 on C13 equatorial", "energy_above_the_lowest_kcal_per_mol": 0.35}
{"conformer": "3", "shape": "H17-N1-C2-C3 -60°; N1-C2-C3-C4 122°; C4-N5-C6-C7 60°; N5-C6-C7-C8 58°; C6-C7-C8-N9 47°; C7 on C8 equatorial; Br14 on C13 equatorial", "energy_above_the_lowest_kcal_per_mol": 0.75}
{"conformer": "4", "shape": "H17-N1-C2-C3 -56°; N1-C2-C3-C4 -117°; C4-N5-C6-C7 -71°; N5-C6-C7-C8 -58°; C6-C7-C8-N9 -55°; C7 on C8 axial; Br14 on C13 axial", "energy_above_the_lowest_kcal_per_mol": 0.94}
{"conformer": "5", "shape": "H17-N1-C2-C3 56°; N1-C2-C3-C4 119°; C4-N5-C6-C7 69°; N5-C6-C7-C8 90°; C6-C7-C8-N9 -50°; C7 on C8 equatorial; Br14 on C13 equatorial", "energy_above_the_lowest_kcal_per_mol": 1.71}

### C#Cc1c(OC(=O)c2cc(C)n[nH]2)cccc1N(O)C(=O)OC

{"conformer": "1", "shape": "C3-C4-O5-C6 80°; C4-O5-C6-O7 6°; O5-C6-C8-C9 2°; C16-C17-N18-O19 35°; C17-N18-O19-H33 -158°; hydrogen bond O19-H···O21 1.93 Å", "energy_above_the_lowest_kcal_per_mol": 0.00}
{"conformer": "2", "shape": "C3-C4-O5-C6 -116°; C4-O5-C6-O7 -1°; O5-C6-C8-C9 -1°; C16-C17-N18-O19 101°; C17-N18-O19-H33 142°; hydrogen bond O19-H···O21 1.95 Å", "energy_above_the_lowest_kcal_per_mol": 0.12}
{"conformer": "3", "shape": "C3-C4-O5-C6 -83°; C4-O5-C6-O7 -8°; O5-C6-C8-C9 175°; C16-C17-N18-O19 -35°; C17-N18-O19-H33 157°; hydrogen bond O19-H···O21 1.93 Å", "energy_above_the_lowest_kcal_per_mol": 1.01}
{"conformer": "4", "shape": "C3-C4-O5-C6 -77°; C4-O5-C6-O7 -6°; O5-C6-C8-C9 -1°; C16-C17-N18-O19 109°; C17-N18-O19-H33 -168°; hydrogen bond O19-H···O21 1.96 Å", "energy_above_the_lowest_kcal_per_mol": 1.82}

### CC(=O)ON1CCC(C(F)(F)F)CC1

{"conformer": "1", "shape": "C1-C2-O4-N5 -180°; C2-O4-N5-C6 -122°; C7-C8-C9-F10 62°; O4 on N5 equatorial; C9 on C8 equatorial", "energy_above_the_lowest_kcal_per_mol": 0.00}
{"conformer": "2", "shape": "C1-C2-O4-N5 0°; C2-O4-N5-C6 -122°; C7-C8-C9-F10 -59°; O4 on N5 equatorial; C9 on C8 equatorial", "energy_above_the_lowest_kcal_per_mol": 0.83}
{"conformer": "3", "shape": "C1-C2-O4-N5 180°; C2-O4-N5-C6 63°; C7-C8-C9-F10 -178°; O4 on N5 equatorial; C9 on C8 equatorial", "energy_above_the_lowest_kcal_per_mol": 1.88}
{"conformer": "4", "shape": "C1-C2-O4-N5 -176°; C2-O4-N5-C6 157°; C7-C8-C9-F10 -175°", "energy_above_the_lowest_kcal_per_mol": 5.32}
{"conformer": "5", "shape": "C1-C2-O4-N5 -177°; C2-O4-N5-C6 -81°; C7-C8-C9-F10 -173°", "energy_above_the_lowest_kcal_per_mol": 6.14}